Conformers, computed (isolated molecules, atoms numbered as in the SMILES, hydrogens last, ±0.004 eV)

C=C(CC)c1ccc(C(=O)O)cn1:

conformer: shape | ΔE (eV)
1: C1-C2-C3-C4 -114°; C1-C2-C5-C6 30°; C7-C8-C9-O10 0°; C8-C9-O11-H23 -180° | 0.000
2: C1-C2-C3-C4 -115°; C1-C2-C5-C6 30°; C7-C8-C9-O10 -179°; C8-C9-O11-H23 180° | 0.011
3: C1-C2-C3-C4 2°; C1-C2-C5-C6 -30°; C7-C8-C9-O10 -1°; C8-C9-O11-H23 -180° | 0.015
4: C1-C2-C3-C4 0°; C1-C2-C5-C6 180°; C7-C8-C9-O10 0°; C8-C9-O11-H23 180° | 0.017
5: C1-C2-C3-C4 108°; C1-C2-C5-C6 170°; C7-C8-C9-O10 0°; C8-C9-O11-H23 180° | 0.026

C=C(CC)c1nccs1:

1: C1-C2-C3-C4 109°; C1-C2-C5-N6 165° | 0.000
2: C1-C2-C3-C4 0°; C1-C2-C5-N6 178° | 0.007
3: C1-C2-C3-C4 103°; C1-C2-C5-N6 -9° | 0.046

18
C=C(CC)c1nccs1 conformer 1, 0.000 eV
C 1.14 0.71 -1.86
C 0.75 0.16 -0.70
C 1.68 -0.00 0.47
C 1.35 0.95 1.62
C -0.63 -0.30 -0.50
N -0.99 -1.08 0.48
C -2.32 -1.39 0.41
C -3.00 -0.82 -0.63
S -1.93 0.13 -1.56
H 2.15 1.05 -1.99
H 0.47 0.82 -2.70
H 2.70 0.17 0.12
H 1.62 -1.03 0.83
H 1.42 1.99 1.29
H 0.34 0.78 1.98
H 2.04 0.81 2.44
H -2.76 -2.03 1.16
H -4.04 -0.92 -0.88

18
C=C(CC)c1nccs1 conformer 2, 0.007 eV
C 0.31 -1.78 -0.69
C 0.22 -0.57 -0.12
C 1.16 -0.07 0.94
C 2.25 -1.05 1.34
C -0.83 0.37 -0.51
N -0.97 1.55 0.05
C -2.03 2.23 -0.50
C -2.71 1.57 -1.48
S -2.01 0.03 -1.74
H -0.39 -2.10 -1.45
H 1.08 -2.48 -0.41
H 0.57 0.21 1.81
H 1.60 0.86 0.59
H 1.84 -1.97 1.74
H 2.89 -0.61 2.11
H 2.89 -1.30 0.49
H -2.27 3.21 -0.13
H -3.57 1.90 -2.04

18
C=C(CC)c1nccs1 conformer 3, 0.046 eV
C 1.28 -0.55 -1.71
C 0.74 0.03 -0.63
C 0.84 1.52 -0.38
C -0.46 2.25 -0.71
C 0.01 -0.79 0.34
N -0.31 -2.04 0.17
C -0.96 -2.54 1.26
C -1.14 -1.67 2.29
S -0.47 -0.15 1.89
H 1.82 0.04 -2.44
H 1.18 -1.61 -1.87
H 1.64 1.91 -1.00
H 1.12 1.70 0.66
H -0.72 2.13 -1.76
H -1.30 1.87 -0.11
H -0.36 3.32 -0.50
H -1.28 -3.57 1.26
H -1.62 -1.85 3.24

C=C(CC)n1nnc(Cc2ncc([N+](=O)[O-])[nH]2)n1:

1: C1-C2-C3-C4 0°; C1-C2-N5-N6 178°; N7-C8-C9-C10 -43°; C8-C9-C10-N11 -150°; C12-C13-N14-O15 -1°; hydrogen bond N17-H···N7 2.17 Å | 0.000
2: C1-C2-C3-C4 107°; C1-C2-N5-N6 171°; N7-C8-C9-C10 44°; C8-C9-C10-N11 150°; C12-C13-N14-O15 -179°; hydrogen bond N17-H···N7 2.17 Å | 0.004
3: C1-C2-C3-C4 106°; C1-C2-N5-N6 171°; N7-C8-C9-C10 -44°; C8-C9-C10-N11 -149°; C12-C13-N14-O15 -1°; hydrogen bond N17-H···N7 2.18 Å | 0.005
4: C1-C2-C3-C4 107°; C1-C2-N5-N6 172°; N7-C8-C9-C10 48°; C8-C9-C10-N11 147°; C12-C13-N14-O15 -178°; hydrogen bond N17-H···N7 2.21 Å | 0.006

C=C(C[C@@H]1CCN[C@@H]1NC(C)=O)C[C@@]12CCC[C@H]1C[C@@H](Cl)C2:

1: C1-C2-C3-C4 -14°; C2-C3-C4-C5 -66°; N7-C8-N9-C10 153°; C8-N9-C10-C11 -177°; C1-C2-C13-C14 -113° | 0.000
2: C1-C2-C3-C4 -137°; C2-C3-C4-C5 -179°; N7-C8-N9-C10 136°; C8-N9-C10-C11 -179°; C1-C2-C13-C14 -14° | 0.002
3: C1-C2-C3-C4 118°; C2-C3-C4-C5 -62°; N7-C8-N9-C10 168°; C8-N9-C10-C11 180°; C1-C2-C13-C14 116° | 0.047
4: C1-C2-C3-C4 119°; C2-C3-C4-C5 -60°; N7-C8-N9-C10 173°; C8-N9-C10-C11 -178°; C1-C2-C13-C14 3° | 0.070
5: C1-C2-C3-C4 -11°; C2-C3-C4-C5 -70°; N7-C8-N9-C10 147°; C8-N9-C10-C11 -170°; C1-C2-C13-C14 -1° | 0.119

C=C(CCO)C(=C)n1nncc1C#N:

1: C1-C2-C3-C4 109°; C2-C3-C4-O5 -59°; C3-C4-O5-H21 75°; C1-C2-C6-C7 132°; C2-C6-N8-N9 -45°; hydrogen bond O5-H···N9 2.24 Å | 0.000
2: C1-C2-C3-C4 -120°; C2-C3-C4-O5 -70°; C3-C4-O5-H21 -75°; C1-C2-C6-C7 44°; C2-C6-N8-N9 37° | 0.043
3: C1-C2-C3-C4 -121°; C2-C3-C4-O5 61°; C3-C4-O5-H21 -176°; C1-C2-C6-C7 49°; C2-C6-N8-N9 -131° | 0.045
4: C1-C2-C3-C4 51°; C2-C3-C4-O5 74°; C3-C4-O5-H21 -43°; C1-C2-C6-C7 51°; C2-C6-N8-N9 39°; hydrogen bond O5-H···N9 2.18 Å | 0.061
5: C1-C2-C3-C4 119°; C2-C3-C4-O5 -58°; C3-C4-O5-H21 -65°; C1-C2-C6-C7 -49°; C2-C6-N8-N9 132° | 0.066

C=C(CCO)C(=O)[C@@]1(C(F)F)CCC[C@](F)(SC)C1:

1: C1-C2-C3-C4 -109°; C2-C3-C4-O5 180°; C3-C4-O5-H26 178°; C1-C2-C6-O7 78°; C2-C6-C8-C9 -112°; C6 on C8 axial; C9 on C8 equatorial; F16 on C15 axial; S17 on C15 equatorial | 0.000
2: C1-C2-C3-C4 -87°; C2-C3-C4-O5 -78°; C3-C4-O5-H26 41°; C1-C2-C6-O7 130°; C2-C6-C8-C9 103°; C6 on C8 axial; C9 on C8 equatorial; F16 on C15 axial; S17 on C15 equatorial; hydrogen bond O5-H···O7 1.90 Å | 0.029
3: C1-C2-C3-C4 -129°; C2-C3-C4-O5 54°; C3-C4-O5-H26 -75°; C1-C2-C6-O7 119°; C2-C6-C8-C9 108°; C6 on C8 axial; C9 on C8 equatorial; F16 on C15 axial; S17 on C15 equatorial; hydrogen bond O5-H···O7 2.14 Å | 0.056
4: C1-C2-C3-C4 73°; C2-C3-C4-O5 173°; C3-C4-O5-H26 -59°; C1-C2-C6-O7 114°; C2-C6-C8-C9 61°; C6 on C8 axial; C9 on C8 equatorial; F16 on C15 axial; S17 on C15 equatorial | 0.072
5: C1-C2-C3-C4 -133°; C2-C3-C4-O5 56°; C3-C4-O5-H26 -75°; C1-C2-C6-O7 114°; C2-C6-C8-C9 110°; hydrogen bond O5-H···O7 2.11 Å | 0.082